# Heats of reaction (calculated, isolated molecules, 298.15 K, ±3 kJ/mol)

reaction,reaction enthalpy (kJ/mol),Gibbs energy of reaction (kJ/mol)
COCc1ccncn1 + ClCl = COCc1ccnc(Cl)n1 + Cl,-126,-123
COCc1ccncn1 + ClCl = COC(Cl)c1ccncn1 + Cl,-132,-129
COCc1ccncn1 + O[N+](=O)[O-] = COCc1ncncc1[N+](=O)[O-] + O,-96,-89
COCc1ccncn1 + ClCl = COCc1cc(Cl)ncn1 + Cl,-129,-127
COCc1ccncn1 + O[N+](=O)[O-] = COCc1cc([N+](=O)[O-])ncn1 + O,-112,-107
COCc1ccncn1 + ClCl = ClCOCc1ccncn1 + Cl,-132,-128
CC(C)(C)COCF + C = CC(C)C + CCOCF,22,13
CC(C)(C)COCF + ClCl = CC(C)(CCl)COCF + Cl,-123,-120
CC(C)(C)COCF + C = CC + CC(C)COCF,22,17
CC(C)(C)COCF + ClCl = CC(C)(C)COC(F)Cl + Cl,-134,-130
COc1cncc(C)c1 + ClCl = COc1cnc(Cl)c(C)c1 + Cl,-131,-127
COc1cncc(C)c1 + O[N+](=O)[O-] = COc1cc(C)cnc1[N+](=O)[O-] + O,-106,-102
COc1cncc(C)c1 + O[N+](=O)[O-] = COc1cnc([N+](=O)[O-])c(C)c1 + O,-119,-111
COc1cncc(C)c1 + ClCl = COc1cncc(CCl)c1 + Cl,-112,-109
COc1cncc(C)c1 + ClCl = COc1cc(C)cnc1Cl + Cl,-123,-121
COc1cncc(C)c1 + ClCl = Cc1cncc(OCCl)c1 + Cl,-126,-123
CSCC(=O)N(C)CN + O = CNCN + CSCC(=O)O,36,29
CSCC(=O)N(C)CN + OO = CN(CN)C(=O)CS(C)=O + O,-224,-216
CSCC(=O)N(C)CN + C = CC(=O)N(C)CN + CSC,16,6
CSCC(=O)N(C)CN + C = CCSC + CN(C=O)CN,31,20
CSCC(=O)N(C)CN + ClCl = CSC(Cl)C(=O)N(C)CN + Cl,-104,-100
CSCC(=O)N(C)CN + ClCl = CSCC(=O)N(CN)CCl + Cl,-131,-127
Fc1cccnn1 + ClCl = Fc1ccc(Cl)nn1 + Cl,-117,-115
Fc1cccnn1 + O[N+](=O)[O-] = O=[N+]([O-])c1ccc(F)nn1 + O,-101,-96
Fc1cccnn1 + O[N+](=O)[O-] = O=[N+]([O-])c1ccnnc1F + O,-80,-75
Fc1cccnn1 + ClCl = Fc1nnccc1Cl + Cl,-108,-106
CC(=O)Cc1cccs1 + ClCl = CC(=O)C(Cl)c1cccs1 + Cl,-111,-107
CC(=O)Cc1cccs1 + CO = COC(C)(O)Cc1cccs1,-43,15
CC(=O)Cc1cccs1 + [H][H] = CC(O)Cc1cccs1,-68,-28
CC(=O)Cc1cccs1 + O[N+](=O)[O-] = CC(=O)Cc1sccc1[N+](=O)[O-] + O,-126,-118
CC(=O)Cc1cccs1 + C = CC(C)=O + Cc1cccs1,7,-4
CC(=O)Cc1cccs1 + NO = CC(Cc1cccs1)=NO + O,-48,-42
CC(=O)Cc1cccs1 + C = CC=O + CCc1cccs1,37,28
CC(=O)Cc1cccs1 + ClCl = CC(=O)Cc1cc(Cl)cs1 + Cl,-115,-113